Proton affinities (computed, isolated molecules, 298.15 K, machine-learned potential, ±0.5 kcal/mol)

**COCc1ccc(CF)s1**

ion formed: atom | proton affinity (kcal/mol)
C[OH+]Cc1ccc(CF)s1: O | 195.4

**COCc1ccc(Cl)s1**

C[OH+]Cc1ccc(Cl)s1: O | 194.2

**COCc1ccc(OC(C)=O)s1**

C[OH+]Cc1ccc(OC(C)=O)s1: O | 201.9
COCc1ccc(OC(C)=[OH+])s1: O | 199.7